**Interaction energies, computed (gas phase, molecules kept rigid in the shapes that they have in contact, zero with the same shapes far apart, machine-learned potential, ±0.1 kcal/mol)**

O=NCCF and C (methane), C···C

distance (Å)	energy (kcal/mol)
3.47	-0.5
3.67	-1.0
3.87	-1.2
4.07	-1.1
4.27	-0.9
4.57	-0.7
4.87	-0.5
5.37	-0.3
5.87	-0.1
6.87	-0.1
7.87	0.0
9.87	0.0

O=S(=O)(O)CS and Nc1ccccc1 (aniline), H···C

distance (Å)	energy (kcal/mol)
1.73	-6.0
1.93	-10.8
2.13	-11.9
2.33	-11.3
2.53	-9.9
2.83	-7.8
3.13	-5.9
3.63	-3.7
4.13	-2.4
5.13	-1.1
6.13	-0.6
8.13	-0.2